Computed enthalpies of homolysis (isolated molecules, 298.15 K, some bonds left out, machine-learned potential, ±3 kJ/mol):

CCC1(Cl)CCC2CCCNC2(C(F)F)C1:

bond,radicals formed,enthalpy of homolysis (kJ/mol)
C-C,CCC1(Cl)CCC2CCCN[C]2C1 + F[CH]F,340.5
C-Cl,CC[C]1CCC2CCCNC2(C(F)F)C1 + [Cl] (chlorine atom),349.9
C-C,[CH2]C (ethyl radical) + FC(F)C12C[C](Cl)CCC1CCCN2,359.1
C-H,CCC1(Cl)CCC2CC[CH]NC2(C(F)F)C1 + [H] (hydrogen atom),375.7
C-C,[CH3] (methyl radical) + [CH2]C1(Cl)CCC2CCCNC2(C(F)F)C1,377.8
C-H,CCC1(Cl)CC[C]2CCCNC2(C(F)F)C1 + [H] (hydrogen atom),401.8
N-H,CCC1(Cl)CCC2CCC[N]C2(C(F)F)C1 + [H] (hydrogen atom),410.0
C-H,CCC1(Cl)[CH]C2(C(F)F)NCCCC2CC1 + [H] (hydrogen atom),410.3
C-H,CCC1(Cl)[CH]CC2CCCNC2(C(F)F)C1 + [H] (hydrogen atom),410.7
C-H,CCC1(Cl)CCC2[CH]CCNC2(C(F)F)C1 + [H] (hydrogen atom),410.8
C-H,C[CH]C1(Cl)CCC2CCCNC2(C(F)F)C1 + [H] (hydrogen atom),411.1
C-H,CCC1(Cl)CCC2CCCNC2([C](F)F)C1 + [H] (hydrogen atom),412.2
C-H,CCC1(Cl)C[CH]C2CCCNC2(C(F)F)C1 + [H] (hydrogen atom),417.3
C-H,CCC1(Cl)CCC2C[CH]CNC2(C(F)F)C1 + [H] (hydrogen atom),419.1
C-H,[CH2]CC1(Cl)CCC2CCCNC2(C(F)F)C1 + [H] (hydrogen atom),422.9
C-F,CCC1(Cl)CCC2CCCNC2([CH]F)C1 + [F] (fluorine atom),498.3

CCC1(Cl)CCCCO1:

bond,radicals formed,enthalpy of homolysis (kJ/mol)
C-Cl,CC[C]1CCCCO1 + [Cl] (chlorine atom),358.5
C-C,[CH2]C (ethyl radical) + Cl[C]1CCCCO1,375.3
C-C,[CH3] (methyl radical) + [CH2]C1(Cl)CCCCO1,378.0
C-H,CCC1(Cl)CCC[CH]O1 + [H] (hydrogen atom),409.4
C-H,C[CH]C1(Cl)CCCCO1 + [H] (hydrogen atom),411.3
C-H,CCC1(Cl)C[CH]CCO1 + [H] (hydrogen atom),417.9
C-H,CCC1(Cl)CC[CH]CO1 + [H] (hydrogen atom),419.1
C-H,[CH2]CC1(Cl)CCCCO1 + [H] (hydrogen atom),425.4

CCC1(N=CN2CCC(F)CC2C(F)(F)F)CCCCC1:

bond,radicals formed,enthalpy of homolysis (kJ/mol)
C-C,[CH2]C (ethyl radical) + FC1CCN(C=N[C]2CCCCC2)C(C(F)(F)F)C1,311.7
C-N,CC[C]1CCCCC1 + [N]=CN1CCC(F)CC1C(F)(F)F,330.0
C-N,[CH]=NC1(CC)CCCCC1 + FC1CC[N]C(C(F)(F)F)C1,363.8
C-C,[CH3] (methyl radical) + [CH2]C1(N=CN2CCC(F)CC2C(F)(F)F)CCCCC1,367.2
C-C,CCC1(N=CN2[CH]CC(F)CC2)CCCCC1 + F[C](F)F,374.2
C-H,CCC1(N=CN2[CH]CC(F)CC2C(F)(F)F)CCCCC1 + [H] (hydrogen atom),384.3
C-H,CCC1(N=CN2CCC(F)C[C]2C(F)(F)F)CCCCC1 + [H] (hydrogen atom),394.7
C-H,CCC1(N=[C]N2CCC(F)CC2C(F)(F)F)CCCCC1 + [H] (hydrogen atom),403.1
C-H,C[CH]C1(N=CN2CCC(F)CC2C(F)(F)F)CCCCC1 + [H] (hydrogen atom),405.2
C-H,CCC1(N=CN2CCC(F)CC2C(F)(F)F)C[CH]CCC1 + [H] (hydrogen atom),410.6
C-H,CCC1(N=CN2CCC(F)CC2C(F)(F)F)[CH]CCCC1 + [H] (hydrogen atom),410.7
C-H,CCC1(N=CN2CCC(F)CC2C(F)(F)F)CC[CH]CC1 + [H] (hydrogen atom),413.3
C-H,CCC1(N=CN2CC[C](F)CC2C(F)(F)F)CCCCC1 + [H] (hydrogen atom),413.7
C-H,CCC1(N=CN2C[CH]C(F)CC2C(F)(F)F)CCCCC1 + [H] (hydrogen atom),419.2
C-H,[CH2]CC1(N=CN2CCC(F)CC2C(F)(F)F)CCCCC1 + [H] (hydrogen atom),421.9
C-H,CCC1(N=CN2CCC(F)[CH]C2C(F)(F)F)CCCCC1 + [H] (hydrogen atom),424.3
C-F,CCC1(N=CN2CC[CH]CC2C(F)(F)F)CCCCC1 + [F] (fluorine atom),473.6
C-F,CCC1(N=CN2CCC(F)CC2[C](F)F)CCCCC1 + [F] (fluorine atom),534.0

CCC1(NC(=O)C2CCC2)COC(NC(C)=O)CC(OC)C1:

bond,radicals formed,enthalpy of homolysis (kJ/mol)
C-C,[CH2]C (ethyl radical) + COC1C[C](NC(=O)C2CCC2)COC(NC(C)=O)C1,334.5
C-O,CCC1(NC(=O)C2CCC2)COC(NC(C)=O)CC([O])C1 + [CH3] (methyl radical),365.8
C-O,CCC1(NC(=O)C2CCC2)C[CH]CC(NC(C)=O)OC1 + C[O] (methoxy radical),367.8
C-C,CCC1(N[C]=O)COC(NC(C)=O)CC(OC)C1 + [CH]1CCC1,371.9
C-C,CCC1(NC(=O)C2CCC2)COC(N[C]=O)CC(OC)C1 + [CH3] (methyl radical),382.5
C-C,[CH3] (methyl radical) + [CH2]C1(NC(=O)C2CCC2)COC(NC(C)=O)CC(OC)C1,389.2
C-H,CCC1(NC(=O)[C]2CCC2)COC(NC(C)=O)CC(OC)C1 + [H] (hydrogen atom),398.7
C-H,CCC1(NC(=O)C2CCC2)COC(NC(C)=O)C[C](OC)C1 + [H] (hydrogen atom),399.1
C-N,CC[C]1COC(NC(C)=O)CC(OC)C1 + [NH]C(=O)C1CCC1,399.2
C-H,CCC1(NC(=O)C2CCC2)CO[C](NC(C)=O)CC(OC)C1 + [H] (hydrogen atom),400.3
C-N,CCC1(NC(=O)C2CCC2)CO[CH]CC(OC)C1 + CC([NH])=O,402.9
C-H,CCC1(NC(=O)C2CCC2)[CH]OC(NC(C)=O)CC(OC)C1 + [H] (hydrogen atom),405.3
C-N,CCC1(NC(=O)C2CCC2)COC([NH])CC(OC)C1 + C[C]=O (acetyl radical),408.9
C-N,CCC1([NH])COC(NC(C)=O)CC(OC)C1 + O=[C]C1CCC1,413.4
C-H,[CH2]OC1CC(NC(C)=O)OCC(CC)(NC(=O)C2CCC2)C1 + [H] (hydrogen atom),414.4
C-H,[CH2]C(=O)NC1CC(OC)CC(CC)(NC(=O)C2CCC2)CO1 + [H] (hydrogen atom),421.6
C-H,CCC1(NC(=O)C2CCC2)[CH]C(OC)CC(NC(C)=O)OC1 + [H] (hydrogen atom),425.1
C-H,C[CH]C1(NC(=O)C2CCC2)COC(NC(C)=O)CC(OC)C1 + [H] (hydrogen atom),425.3
C-H,CCC1(NC(=O)C2CCC2)COC(NC(C)=O)[CH]C(OC)C1 + [H] (hydrogen atom),427.0
C-H,CCC1(NC(=O)C2[CH]CC2)COC(NC(C)=O)CC(OC)C1 + [H] (hydrogen atom),428.2
C-H,CCC1(NC(=O)C2C[CH]C2)COC(NC(C)=O)CC(OC)C1 + [H] (hydrogen atom),429.5
C-H,[CH2]CC1(NC(=O)C2CCC2)COC(NC(C)=O)CC(OC)C1 + [H] (hydrogen atom),430.0
N-H,CCC1([N]C(=O)C2CCC2)COC(NC(C)=O)CC(OC)C1 + [H] (hydrogen atom),458.2
N-H,CCC1(NC(=O)C2CCC2)COC([N]C(C)=O)CC(OC)C1 + [H] (hydrogen atom),459.8

CCC1(NOC=Nc2nnoc2C(=O)OC)CCCC1:

bond,radicals formed,enthalpy of homolysis (kJ/mol)
N-O,CCC1([NH])CCCC1 + COC(=O)c1onnc1N=C[O],179.6
C-O,CCC1(N[O])CCCC1 + [CH]=Nc1nnoc1C(=O)OC,305.8
C-N,CC[C]1CCCC1 + COC(=O)c1onnc1N=CO[NH],321.0
N-H,CCC1([N]OC=Nc2nnoc2C(=O)OC)CCCC1 + [H] (hydrogen atom),363.7
C-C,[CH3] (methyl radical) + [CH2]C1(NOC=Nc2nnoc2C(=O)OC)CCCC1,376.2
C-O,CCC1(NOC=Nc2nnoc2C([O])=O)CCCC1 + [CH3] (methyl radical),376.4
C-H,CCC1(NOC=Nc2nnoc2C(=O)OC)[CH]CCC1 + [H] (hydrogen atom),404.2
C-H,CCC1(NOC=Nc2nnoc2C(=O)OC)C[CH]CC1 + [H] (hydrogen atom),404.7
C-H,C[CH]C1(NOC=Nc2nnoc2C(=O)OC)CCCC1 + [H] (hydrogen atom),414.7
C-O,CCC1(NOC=Nc2nnoc2[C]=O)CCCC1 + C[O] (methoxy radical),422.1
C-H,[CH2]CC1(NOC=Nc2nnoc2C(=O)OC)CCCC1 + [H] (hydrogen atom),423.6
C-H,CCC1(NO[C]=Nc2nnoc2C(=O)OC)CCCC1 + [H] (hydrogen atom),433.9
C-N,CCC1(NOC=[N])CCCC1 + COC(=O)c1[c]nno1,463.7

CCC1(NS(=O)(=O)C2CCCCN2)CN1:

bond,radicals formed,enthalpy of homolysis (kJ/mol)
N-S,CCC1([NH])CN1 + O=[S](=O)C1CCCCN1,251.5
C-S,CCC1(N[S](=O)=O)CN1 + [CH]1CCCCN1,274.8
C-C,[CH3] (methyl radical) + [CH2]C1(NS(=O)(=O)C2CCCCN2)CN1,361.1
C-H,CCC1(NS(=O)(=O)[C]2CCCCN2)CN1 + [H] (hydrogen atom),364.6
C-H,CCC1(NS(=O)(=O)C2CCC[CH]N2)CN1 + [H] (hydrogen atom),378.0
N-H,CCC1(NS(=O)(=O)C2CCCC[N]2)CN1 + [H] (hydrogen atom),386.3
C-C,[CH2]C (ethyl radical) + O=S(=O)(N[C]1CN1)C1CCCCN1,392.3
N-H,CCC1([N]S(=O)(=O)C2CCCCN2)CN1 + [H] (hydrogen atom),397.7
C-N,CC[C]1CN1 + [NH]S(=O)(=O)C1CCCCN1,398.9
N-H,CCC1(NS(=O)(=O)C2CCCCN2)C[N]1 + [H] (hydrogen atom),400.1
C-H,C[CH]C1(NS(=O)(=O)C2CCCCN2)CN1 + [H] (hydrogen atom),406.9
C-H,CCC1(NS(=O)(=O)C2[CH]CCCN2)CN1 + [H] (hydrogen atom),407.5
C-H,CCC1(NS(=O)(=O)C2C[CH]CCN2)CN1 + [H] (hydrogen atom),407.7
C-H,CCC1(NS(=O)(=O)C2CC[CH]CN2)CN1 + [H] (hydrogen atom),409.2
C-H,[CH2]CC1(NS(=O)(=O)C2CCCCN2)CN1 + [H] (hydrogen atom),411.6
C-H,CCC1(NS(=O)(=O)C2CCCCN2)[CH]N1 + [H] (hydrogen atom),430.7

CCC1(NS(=O)(=O)c2cnon2)CC(Br)CO1:

bond,radicals formed,enthalpy of homolysis (kJ/mol)
C-Br,CCC1(NS(=O)(=O)c2cnon2)C[CH]CO1 + [Br] (bromine atom),284.6
N-S,CCC1([NH])CC(Br)CO1 + O=[S](=O)c1cnon1,333.9
C-S,CCC1(N[S](=O)=O)CC(Br)CO1 + [c]1cnon1,356.9
C-C,[CH2]C (ethyl radical) + O=S(=O)(N[C]1CC(Br)CO1)c1cnon1,365.3
C-H,CCC1(NS(=O)(=O)c2cnon2)CC(Br)[CH]O1 + [H] (hydrogen atom),374.1
C-C,[CH3] (methyl radical) + [CH2]C1(NS(=O)(=O)c2cnon2)CC(Br)CO1,384.2
C-N,CC[C]1CC(Br)CO1 + [NH]S(=O)(=O)c1cnon1,387.8
C-H,CCC1(NS(=O)(=O)c2cnon2)C[C](Br)CO1 + [H] (hydrogen atom),407.3
C-H,CCC1(NS(=O)(=O)c2cnon2)[CH]C(Br)CO1 + [H] (hydrogen atom),407.5
C-H,C[CH]C1(NS(=O)(=O)c2cnon2)CC(Br)CO1 + [H] (hydrogen atom),418.2
C-H,[CH2]CC1(NS(=O)(=O)c2cnon2)CC(Br)CO1 + [H] (hydrogen atom),425.8
N-H,CCC1([N]S(=O)(=O)c2cnon2)CC(Br)CO1 + [H] (hydrogen atom),444.1
C-H,CCC1(NS(=O)(=O)c2[c]non2)CC(Br)CO1 + [H] (hydrogen atom),509.2

CCC1(O)CCSC(Oc2ccc(P(C)C)cn2)C1:

bond,radicals formed,enthalpy of homolysis (kJ/mol)
C-O,CCC1(O)C[CH]SCC1 + CP(C)c1ccc([O])nc1,282.9
C-P,CCC1(O)CCSC(Oc2ccc([P]C)cn2)C1 + [CH3] (methyl radical),294.7
C-C,[CH2]C (ethyl radical) + CP(C)c1ccc(OC2C[C](O)CCS2)nc1,360.7
C-P,CCC1(O)CCSC(Oc2cc[c]cn2)C1 + C[P]C,367.2
C-C,[CH3] (methyl radical) + [CH2]C1(O)CCSC(Oc2ccc(P(C)C)cn2)C1,378.4
C-H,CCC1(O)C[CH]SC(Oc2ccc(P(C)C)cn2)C1 + [H] (hydrogen atom),393.2
C-O,CC[C]1CCSC(Oc2ccc(P(C)C)cn2)C1 + [OH] (hydroxyl radical),404.8
C-H,CCC1(O)CCS[C](Oc2ccc(P(C)C)cn2)C1 + [H] (hydrogen atom),405.4
C-H,[CH2]P(C)c1ccc(OC2CC(O)(CC)CCS2)nc1 + [H] (hydrogen atom),406.4
C-O,CCC1(O)CCSC([O])C1 + CP(C)c1cc[c]nc1,411.9
C-H,CCC1(O)[CH]CSC(Oc2ccc(P(C)C)cn2)C1 + [H] (hydrogen atom),416.3
C-H,C[CH]C1(O)CCSC(Oc2ccc(P(C)C)cn2)C1 + [H] (hydrogen atom),417.6
C-H,CCC1(O)[CH]C(Oc2ccc(P(C)C)cn2)SCC1 + [H] (hydrogen atom),420.7
C-H,[CH2]CC1(O)CCSC(Oc2ccc(P(C)C)cn2)C1 + [H] (hydrogen atom),423.9
O-H,CCC1([O])CCSC(Oc2ccc(P(C)C)cn2)C1 + [H] (hydrogen atom),448.8
C-H,CCC1(O)CCSC(Oc2ccc(P(C)C)[c]n2)C1 + [H] (hydrogen atom),449.4
C-H,CCC1(O)CCSC(Oc2c[c]c(P(C)C)cn2)C1 + [H] (hydrogen atom),465.5
C-H,CCC1(O)CCSC(Oc2[c]cc(P(C)C)cn2)C1 + [H] (hydrogen atom),477.7